Geometry and vibrations, calculated (gas phase, Å, at the energy minimum)

**FC(F)(F)c1nnc(OCN2CC[C@H]3NCC[C@H]32)o1, C10H13F3N4O2**

32
FC(F)(F)c1nnc(OCN2CC[C@H]3NCC[C@H]32)o1 C10H13F3N4O2
F 4.1800 3.8662 -3.9322
C 4.2158 3.0629 -2.8847
F 4.8539 3.6836 -1.8916
F 4.9280 1.9802 -3.2009
C 2.8295 2.6828 -2.4698
N 1.7213 3.0350 -3.0058
N 0.7184 2.4104 -2.2498
C 1.3497 1.7448 -1.3342
O 0.8872 0.9916 -0.3794
C -0.6102 0.8990 -0.3571
N -1.0160 0.0331 0.6521
C -0.7274 0.4238 2.0304
C -1.2359 -0.7771 2.8056
C -0.8522 -1.9784 1.9278
N -1.9224 -2.9779 1.8552
C -2.7021 -2.6149 0.6668
C -1.6743 -2.1407 -0.3640
C -0.6667 -1.3832 0.4983
O 2.6958 1.8611 -1.3979
H -0.9692 1.9120 -0.1921
H -0.9033 0.5454 -1.3425
H -1.2437 1.3521 2.2719
H 0.3473 0.5709 2.1908
H -2.3218 -0.7384 2.8834
H -0.8227 -0.8490 3.8086
H 0.0616 -2.4452 2.2899
H -1.5098 -3.8888 1.6983
H -3.3725 -1.7936 0.9243
H -3.3079 -3.4552 0.3363
H -2.0986 -1.5158 -1.1495
H -1.1930 -3.0015 -0.8315
H 0.3611 -1.4952 0.1433

Frequencies (harmonic, cm-1): 17, 24, 40, 45, 79, 96, 131, 150, 179, 192, 233, 288, 300, 327, 393, 404, 430, 445, 478, 520, 555, 562, 602, 612, 627, 720, 738, 763, 766, 809, 816, 831, 837, 851, 888, 918, 934, 950, 984, 986, 1000, 1026, 1038, 1048, 1080, 1089, 1132, 1141, 1159, 1179, 1192, 1201, 1217, 1230, 1248, 1255, 1284, 1306, 1313, 1329, 1335, 1342, 1349, 1364, 1372, 1389, 1394, 1409, 1466, 1467, 1484, 1495, 1506, 1511, 1527, 1631, 1661, 2996, 3032, 3051, 3055, 3072, 3084, 3092, 3094, 3105, 3124, 3133, 3152, 3518
Zero-point energy: 6.769 eV
Entropy at 298.15 K (vibrations below 60 cm^-1 counted as 60): 541.9 J/(mol K)
Rotational constants (GHz): 1.164, 0.130, 0.128

**FC(F)(F)c1nnc(OCN2CC[C@H]3NCC[C@@H]32)o1, C10H13F3N4O2**

32
FC(F)(F)c1nnc(OCN2CC[C@H]3NCC[C@@H]32)o1 C10H13F3N4O2
F -5.8100 -0.2270 0.6023
C -4.7648 -0.7743 1.2230
F -4.5513 -0.0737 2.3383
F -5.0710 -2.0150 1.5559
C -3.5537 -0.7524 0.3448
N -2.8472 -1.7448 -0.0505
N -1.8279 -1.1941 -0.8394
C -2.0391 0.0853 -0.8280
O -1.3897 1.0594 -1.3973
C -0.1194 0.6562 -2.1046
N 1.0189 0.7757 -1.3138
C 1.3649 2.1479 -0.8407
C 2.1003 1.9622 0.5148
C 2.4448 0.4894 0.4537
N 2.7227 -0.3589 1.5983
C 2.3990 -1.7211 1.0714
C 1.5669 -1.5622 -0.2499
C 1.2016 -0.0967 -0.1707
O -3.1178 0.4532 -0.0983
H -0.2660 -0.3661 -2.4390
H -0.1001 1.3578 -2.9316
H 0.4676 2.7558 -0.7171
H 2.0041 2.6261 -1.5821
H 1.4203 2.1563 1.3459
H 2.9568 2.6248 0.6084
H 3.2580 0.3511 -0.2677
H 2.0618 -0.1336 2.3330
H 3.3264 -2.2529 0.8688
H 1.8555 -2.2829 1.8282
H 0.7102 -2.2296 -0.2906
H 2.1968 -1.7405 -1.1218
H 0.3816 0.0247 0.5564

Frequencies (harmonic, cm-1): 16, 25, 43, 63, 69, 104, 117, 134, 171, 181, 211, 279, 301, 311, 354, 412, 426, 449, 470, 524, 538, 561, 590, 603, 662, 678, 715, 719, 763, 768, 801, 817, 826, 839, 919, 925, 934, 966, 975, 985, 999, 1004, 1055, 1081, 1084, 1125, 1157, 1159, 1171, 1194, 1201, 1212, 1231, 1253, 1255, 1262, 1281, 1293, 1303, 1315, 1337, 1345, 1356, 1378, 1388, 1395, 1400, 1425, 1459, 1466, 1502, 1503, 1505, 1522, 1529, 1629, 1658, 2929, 3012, 3044, 3055, 3062, 3071, 3090, 3107, 3113, 3128, 3138, 3181, 3499
Zero-point energy: 6.764 eV
Entropy at 298.15 K (vibrations below 60 cm^-1 counted as 60): 546.3 J/(mol K)
Rotational constants (GHz): 0.723, 0.189, 0.175

**FC(F)(F)c1nncc2ccncc12, C8H4F3N3**

18
FC(F)(F)c1nncc2ccncc12 C8H4F3N3
F 0.6286 0.0316 -3.7092
C -0.1016 0.3160 -2.6517
F -1.3046 -0.2561 -2.8104
F -0.3001 1.6424 -2.6269
C 0.5290 -0.1438 -1.3520
N 1.6805 -0.7422 -1.4717
N 2.3297 -1.1957 -0.3582
C 1.7816 -1.0178 0.8133
C 0.5305 -0.3760 1.0236
C -0.0644 -0.1886 2.2838
C -1.2818 0.4423 2.3355
N -1.9450 0.8980 1.2432
C -1.3913 0.7277 0.0627
C -0.1387 0.0880 -0.1136
H 2.3451 -1.3998 1.6557
H 0.4246 -0.5345 3.1834
H -1.7795 0.6067 3.2809
H -1.9426 1.1018 -0.7885

Frequencies (harmonic, cm-1): 51, 87, 152, 161, 191, 307, 316, 328, 415, 427, 451, 516, 529, 534, 610, 631, 693, 711, 760, 816, 822, 837, 899, 952, 954, 987, 1003, 1015, 1074, 1175, 1190, 1225, 1239, 1279, 1319, 1334, 1364, 1423, 1436, 1456, 1520, 1590, 1626, 1658, 3176, 3191, 3202, 3208
Zero-point energy: 3.152 eV
Entropy at 298.15 K (vibrations below 60 cm^-1 counted as 60): 419.6 J/(mol K)
Rotational constants (GHz): 1.195, 0.616, 0.437

**FC(F)(F)c1nnco1, C3HF3N2O**

10
FC(F)(F)c1nnco1 C3HF3N2O
F 2.3328 0.1623 -0.0603
C 1.2780 0.4527 -0.8202
F 1.4643 -0.0602 -2.0214
F 1.2081 1.7788 -0.9254
C 0.0235 -0.0909 -0.2041
N -0.8135 -0.9194 -0.7146
N -1.8024 -1.0923 0.2643
C -1.4486 -0.3490 1.2517
O -0.2940 0.3261 1.0382
H -1.9483 -0.2081 2.1918

Frequencies (harmonic, cm-1): 39, 144, 184, 374, 388, 413, 558, 588, 655, 757, 766, 869, 962, 977, 996, 1131, 1158, 1210, 1257, 1275, 1418, 1552, 1633, 3305
Zero-point energy: 1.402 eV
Entropy at 298.15 K (vibrations below 60 cm^-1 counted as 60): 352.4 J/(mol K)
Rotational constants (GHz): 3.680, 1.271, 1.130